Calculated bond dissociation enthalpies (gas phase, 298.15 K, ±0.5 kcal/mol)

C=CCCC(C)C(C)C:

bond,radicals formed,bond dissociation enthalpy (kcal/mol)
C-H,[CH]=CCCC(C)C(C)C + [H] (hydrogen atom),111.4
C-H,C=[C]CCC(C)C(C)C + [H] (hydrogen atom),107.9
C-H,[CH2]C(C)C(C)CCC=C + [H] (hydrogen atom),101.5
C-H,[CH2]C(CCC=C)C(C)C + [H] (hydrogen atom),100.9
C-C,[CH]=C (vinyl radical) + [CH2]CC(C)C(C)C,100.3
C-H,C=CC[CH]C(C)C(C)C + [H] (hydrogen atom),98.6
C-H,C=CCC[C](C)C(C)C + [H] (hydrogen atom),97.0
C-H,C=CCCC(C)[C](C)C + [H] (hydrogen atom),95.8
C-C,C=CCCC(C)[CH]C + [CH3] (methyl radical),87.1
C-C,C=CCC[CH]C(C)C + [CH3] (methyl radical),87.1
C-C,[CH2]CC=C + C[CH]C(C)C,86.5
C-H,C=C[CH]CC(C)C(C)C + [H] (hydrogen atom),84.9
C-C,C=CCC[CH]C + C[CH]C (isopropyl radical),84.4
C-C,[CH2]C=C (allyl radical) + [CH2]C(C)C(C)C,74.0

COP(=O)(CC(O)CBr)OC:

bond,radicals formed,bond dissociation enthalpy (kcal/mol)
O-H,COP(=O)(CC([O])CBr)OC + [H] (hydrogen atom),110.4
O-P,C[O] (methoxy radical) + CO[P](=O)CC(O)CBr,108.9
C-H,COP(=O)(CC(O)[CH]Br)OC + [H] (hydrogen atom),100.3
C-H,COP(=O)([CH]C(O)CBr)OC + [H] (hydrogen atom),99.0
C-H,[CH2]OP(=O)(CC(O)CBr)OC + [H] (hydrogen atom),99.0
C-O,COP(=O)(C[CH]CBr)OC + [OH] (hydroxyl radical),94.0
C-P,CO[P](=O)OC + [CH2]C(O)CBr,93.2
C-O,[CH3] (methyl radical) + COP([O])(=O)CC(O)CBr,91.0
C-H,COP(=O)(C[C](O)CBr)OC + [H] (hydrogen atom),90.2
C-C,[CH2]P(=O)(OC)OC + O[CH]CBr,84.8
C-C,COP(=O)(C[CH]O)OC + [CH2]Br,84.7
C-Br,[CH2]C(O)CP(=O)(OC)OC + [Br] (bromine atom),70.6

CN(C)CC(C#N)CCO:

bond,radicals formed,bond dissociation enthalpy (kcal/mol)
C-C,CN(C)C[CH]CCO + [C]#N,116.7
O-H,CN(C)CC(C#N)CC[O] + [H] (hydrogen atom),107.3
C-H,CN(C)CC(C#N)[CH]CO + [H] (hydrogen atom),100.4
C-O,[CH2]CC(C#N)CN(C)C + [OH] (hydroxyl radical),96.2
C-H,[CH2]N(C)CC(C#N)CCO + [H] (hydrogen atom),93.8
C-H,CN(C)[CH]C(C#N)CCO + [H] (hydrogen atom),93.3
C-H,CN(C)CC(C#N)C[CH]O + [H] (hydrogen atom),93.0
C-C,[CH2]C(C#N)CN(C)C + [CH2]O,89.9
C-H,CN(C)C[C](C#N)CCO + [H] (hydrogen atom),87.8
C-C,CN(C)C[CH]C#N + [CH2]CO,83.8
C-N,C[N]C + [CH2]C(C#N)CCO,81.6
C-N,[CH3] (methyl radical) + C[N]CC(C#N)CCO,77.9
C-C,[CH2]N(C)C + N#C[CH]CCO,75.1

Cc1nnn(CC(CCCc2ccccc2)c2ccccc2)n1:

bond,radicals formed,bond dissociation enthalpy (kcal/mol)
C-C,[CH3] (methyl radical) + [c]1nnn(CC(CCCc2ccccc2)c2ccccc2)n1,115.1
C-H,Cc1nnn(CC(CCCc2ccccc2)c2cc[c]cc2)n1 + [H] (hydrogen atom),113.0
C-H,Cc1nnn(CC(CCCc2cc[c]cc2)c2ccccc2)n1 + [H] (hydrogen atom),112.8
C-H,Cc1nnn(CC(CCCc2ccccc2)c2c[c]ccc2)n1 + [H] (hydrogen atom),112.6
C-H,Cc1nnn(CC(CCCc2[c]cccc2)c2ccccc2)n1 + [H] (hydrogen atom),112.6
C-H,Cc1nnn(CC(CCCc2ccccc2)c2[c]cccc2)n1 + [H] (hydrogen atom),112.0
C-H,Cc1nnn(CC(CCCc2c[c]ccc2)c2ccccc2)n1 + [H] (hydrogen atom),111.9
C-C,[CH2]CCC(Cn1nnc(C)n1)c1ccccc1 + [c]1ccccc1 (phenyl radical),104.2
C-C,Cc1nnn(C[CH]CCCc2ccccc2)n1 + [c]1ccccc1 (phenyl radical),102.3
C-N,CC1=N[N]N=N1 + [CH2]C(CCCc1ccccc1)c1ccccc1,100.9
C-H,Cc1nnn(CC(C[CH]Cc2ccccc2)c2ccccc2)n1 + [H] (hydrogen atom),98.4
C-H,Cc1nnn(CC([CH]CCc2ccccc2)c2ccccc2)n1 + [H] (hydrogen atom),97.8
C-H,Cc1nnn([CH]C(CCCc2ccccc2)c2ccccc2)n1 + [H] (hydrogen atom),94.8
C-H,[CH2]c1nnn(CC(CCCc2ccccc2)c2ccccc2)n1 + [H] (hydrogen atom),94.2
C-C,[CH2]C(Cn1nnc(C)n1)c1ccccc1 + [CH2]Cc1ccccc1,91.8
C-H,Cc1nnn(C[C](CCCc2ccccc2)c2ccccc2)n1 + [H] (hydrogen atom),90.2
C-H,Cc1nnn(CC(CC[CH]c2ccccc2)c2ccccc2)n1 + [H] (hydrogen atom),87.9
C-C,Cc1nnn(C[CH]c2ccccc2)n1 + [CH2]CCc1ccccc1,81.2
C-C,[CH2]CC(Cn1nnc(C)n1)c1ccccc1 + [CH2]c1ccccc1 (benzyl radical),79.0
C-C,[CH2]n1nnc(C)n1 + [CH](CCCc1ccccc1)c1ccccc1,75.1